Proton affinities (computed, isolated molecules, 298.15 K, from a machine-learned potential, ±0.5 kcal/mol)

**CSCOC(=O)CCl**

ion formed,atom,proton affinity (kcal/mol)
CSCOC(=[OH+])CCl,O,197.7
C[SH+]COC(=O)CCl,S,194.8

**O=C1CC(S)CCN1**

ion formed,atom,proton affinity (kcal/mol)
[OH+]=C1CC(S)CCN1,O,215.8
O=C1CC([SH2+])CCN1,S,186.0

**O=[N+]([O-])c1coc(S)n1**

ion formed,atom,proton affinity (kcal/mol)
O=[N+]([O-])c1coc(S)[nH+]1,N,198.3
O=[N+]([O-])c1coc([SH2+])n1,S,160.3